Calculated deprotonation enthalpies of C#Cc1cncs1 (isolated molecules, 298.15 K, ±1.8 kJ/mol)

| ion formed | atom | deprotonation enthalpy (kJ/mol) |
| --- | --- | --- |
| [C-]#Cc1cncs1 | C | 1522.0 |